Isomers (computed, isolated molecules, 298.15 K)

C10H17NO (±0.9 kJ/mol):

isomer	enthalpy above the lowest of these (kJ/mol)
C=C[C@@H](O/C=C/N(C)C)C(=C)C	0
C=C[C@@H](O/C=C\N(C)C)C(=C)C	1

C7H10O (±0.8 kJ/mol):

isomer	enthalpy above the lowest of these (kJ/mol)
C=C/C=C/[C@@H](O)C=C	0
C=C/C=C\[C@@H](O)C=C	7

C8H8F2O3 (±1 kJ/mol):

isomer	enthalpy above the lowest of these (kJ/mol)
C=C/C=C(/C(=O)C(=O)OC)C(F)F	0
C=C/C=C(\C(=O)C(=O)OC)C(F)F	2

C11H10N2O (±1 kJ/mol):

isomer	enthalpy above the lowest of these (kJ/mol)
N#Cc1ccc(C/C=C/C(N)=O)cc1	0
N#Cc1ccc(C/C=C\C(N)=O)cc1	3

C10H18N2O6S (±3 kJ/mol):

isomer	enthalpy above the lowest of these (kJ/mol)
COC[C@@H]1C[C@H](C(=O)CS(N)(=O)=O)C[C@H]([N+](=O)[O-])C1	0
CO[C@@]1(CSC)C[C@H]([N+](=O)[O-])[C@@](CCO)([N+](=O)[O-])C1	273

C6H6N2O (±0.8 kJ/mol):

isomer	enthalpy above the lowest of these (kJ/mol)
N#CC/C=C/OCC#N	0
N#CC/C=C\OCC#N	3